# Reaction enthalpies from bond strengths (computed, gas phase, 298.15 K, bond dissociation enthalpies in kJ/mol, ±2 kJ/mol)

C=Cc1cc(O)cc(C=O)c1 + C → C=CC + O=Cc1cccc(O)c1: ΔH 28.2 kJ/mol
  broken: C-C in C=Cc1cc(O)cc(C=O)c1 486.4, C-H in C 438.0
  formed: C-C in C=CC 423.0, C-H in O=Cc1cccc(O)c1 473.2